Calculated bonds broken and formed (isolated molecules, 298.15 K, bond dissociation enthalpies in kJ/mol, ±1.9 kJ/mol)

CCC(C)CC(C)=O + N (ammonia) → CN (methylamine) + CCC(C)CC=O
Broken: C-C in CCC(C)CC(C)=O 352.6, N-H in N (ammonia) 448.6
Formed: C-N in CN (methylamine) 352.4, C-H in CCC(C)CC=O 372.3
ΔH = 801.2 - 724.7 = 76.5 kJ/mol

CCC(C)CCO + Cl (hydrogen chloride) → OCCCl + CCCC (butane)
Broken: C-C in CCC(C)CCO 363.3, Cl-H in Cl (hydrogen chloride) 431.1
Formed: C-Cl in OCCCl 360.0, C-H in CCCC (butane) 412.8
ΔH = 794.4 - 772.8 = 21.6 kJ/mol

CCC(C)CF + N (ammonia) → CCC(N)CF + C (methane)
Broken: C-C in CCC(C)CF 372.1, N-H in N (ammonia) 448.6
Formed: C-N in CCC(N)CF 365.0, C-H in C (methane) 438.0
ΔH = 820.7 - 803.0 = 17.7 kJ/mol

CCC(C)CO + Cl (hydrogen chloride) → CCC(C)C(O)Cl + [H][H] (hydrogen)
Broken: C-H in CCC(C)CO 398.2, Cl-H in Cl (hydrogen chloride) 431.1
Formed: C-Cl in CCC(C)C(O)Cl 355.5, H-H in [H][H] (hydrogen) 435.4
ΔH = 829.3 - 790.9 = 38.4 kJ/mol